Calculated electron affinities of radicals (isolated molecules, 298.15 K, ±0.02 eV)

{"radical": "[NH]CC1C=COC=C1", "anion": "[NH-]CC1C=COC=C1", "electron_affinity_ev": 0.963}
{"radical": "O=C(O)[C]1C=COC=C1", "anion": "O=C(O)[C-]1C=COC=C1", "electron_affinity_ev": 1.294}
{"radical": "O=C[C]1C=COC=C1", "anion": "O=C[C-]1C=COC=C1", "electron_affinity_ev": 1.398}
{"radical": "[O]CC1C=COC=C1", "anion": "[O-]CC1C=COC=C1", "electron_affinity_ev": 2.095}
{"radical": "[S]C1C=COC=C1", "anion": "[S-]C1C=COC=C1", "electron_affinity_ev": 2.286}